Enthalpies of isomers, calculated (isolated molecules, 298.15 K, machine-learned potential, ±0.3 kcal/mol)

C13H15NO3:

isomer,ΔH relative to the lowest isomer listed (kcal/mol)
C=C[C@@H](O/C=C/OC(C)=O)c1ccc(N)cc1,0.3
C=C[C@@H](O/C=C\OC(C)=O)c1ccc(N)cc1,0.0

C13H16O2:

isomer,ΔH relative to the lowest isomer listed (kcal/mol)
C=CCOC/C=C\c1ccc(OC)cc1,1.2
C=CCOC/C=C/c1ccc(OC)cc1,0.0

C13H15F3O2:

isomer,ΔH relative to the lowest isomer listed (kcal/mol)
C=C(C)[C@@H](O)[C@@H](O)Cc1ccc(C(F)(F)F)cc1,0.3
C=C(C)[C@@H](O)[C@H](O)Cc1ccc(C(F)(F)F)cc1,0.0